Tautomeric equilibria (calculated, gas phase, 298.15 K, from a machine-learned potential, ±0.02 eV)

{"tautomer_a": "CC(O)=C1CN([N+](=O)[O-])CCO1", "tautomer_b": "CC(=O)C1CN([N+](=O)[O-])CCO1", "delta_h_a_to_b_ev": -0.341, "delta_g_a_to_b_ev": -0.348}
{"tautomer_a": "C=C(O)C1CN([N+](=O)[O-])CCO1", "tautomer_b": "CC(=O)C1CN([N+](=O)[O-])CCO1", "delta_h_a_to_b_ev": -0.474, "delta_g_a_to_b_ev": -0.493}
{"tautomer_a": "CC(O)=C1CN(c2ccccc2)CCO1", "tautomer_b": "CC(=O)C1CN(c2ccccc2)CCO1", "delta_h_a_to_b_ev": -0.520, "delta_g_a_to_b_ev": -0.499}
{"tautomer_a": "C=C(O)C1CN(c2ccccc2)CCO1", "tautomer_b": "CC(=O)C1CN(c2ccccc2)CCO1", "delta_h_a_to_b_ev": -0.462, "delta_g_a_to_b_ev": -0.482}
{"tautomer_a": "CC(O)=C1CNCCO1", "tautomer_b": "CC(=O)C1CNCCO1", "delta_h_a_to_b_ev": -0.356, "delta_g_a_to_b_ev": -0.368}
{"tautomer_a": "C=C(O)C1CNCCO1", "tautomer_b": "CC(=O)C1CNCCO1", "delta_h_a_to_b_ev": -0.432, "delta_g_a_to_b_ev": -0.459}
{"tautomer_a": "C=C(O)N1CCOC(C(C)C)C1", "tautomer_b": "CC(=O)N1CCOC(C(C)C)C1", "delta_h_a_to_b_ev": -1.062, "delta_g_a_to_b_ev": -1.087}
{"tautomer_a": "C=C(O)N1CCOC(=C(N)O)C1", "tautomer_b": "CC(=O)N1CCOC(C(N)=O)C1", "delta_h_a_to_b_ev": -2.169, "delta_g_a_to_b_ev": -2.163}
{"tautomer_a": "C=C(O)N1CCOC(C(N)=O)C1", "tautomer_b": "CC(=O)N1CCOC(C(N)=O)C1", "delta_h_a_to_b_ev": -1.021, "delta_g_a_to_b_ev": -1.040}
{"tautomer_a": "C=C(O)N1CCOC(C(=N)O)C1", "tautomer_b": "CC(=O)N1CCOC(C(N)=O)C1", "delta_h_a_to_b_ev": -1.577, "delta_g_a_to_b_ev": -1.609}
{"tautomer_a": "CC(=O)N1CCOC(C(=N)O)C1", "tautomer_b": "CC(=O)N1CCOC(C(N)=O)C1", "delta_h_a_to_b_ev": -0.564, "delta_g_a_to_b_ev": -0.578}
{"tautomer_a": "C=C(O)N1CCOC(C2CC2)C1", "tautomer_b": "CC(=O)N1CCOC(C2CC2)C1", "delta_h_a_to_b_ev": -1.041, "delta_g_a_to_b_ev": -1.065}
{"tautomer_a": "C=C(O)N1CCOC(CN)C1", "tautomer_b": "CC(=O)N1CCOC(CN)C1", "delta_h_a_to_b_ev": -1.008, "delta_g_a_to_b_ev": -1.024}
{"tautomer_a": "C=C(O)N1CCOC(CO)C1", "tautomer_b": "CC(=O)N1CCOC(CO)C1", "delta_h_a_to_b_ev": -1.000, "delta_g_a_to_b_ev": -1.017}
{"tautomer_a": "C=C(O)N1CCOC(Cc2ccccc2)C1", "tautomer_b": "CC(=O)N1CCOC(Cc2ccccc2)C1", "delta_h_a_to_b_ev": -1.023, "delta_g_a_to_b_ev": -1.040}
{"tautomer_a": "C=C(O)N1CCOC(F)C1", "tautomer_b": "CC(=O)N1CCOC(F)C1", "delta_h_a_to_b_ev": -1.035, "delta_g_a_to_b_ev": -1.044}
{"tautomer_a": "C=C(O)N1CCOC(N(C)C)C1", "tautomer_b": "CC(=O)N1CCOC(N(C)C)C1", "delta_h_a_to_b_ev": -1.015, "delta_g_a_to_b_ev": -1.031}
{"tautomer_a": "C=C(O)N1CCOC(O)C1", "tautomer_b": "CC(=O)N1CCOC(O)C1", "delta_h_a_to_b_ev": -1.087, "delta_g_a_to_b_ev": -1.110}